# Computed conformers (gas phase, atoms numbered as in the SMILES, hydrogens last, machine-learned potential, ±0.1 kcal/mol)

## COc1ccc(-c2ccc([Si](C)(C)C)[nH]2)cc1

conformer: shape | ΔE (kcal/mol)
- 1: C1-O2-C3-C4 1°; C5-C6-C7-C8 -28°; C9-C10-Si11-C12 118° | 0.00
- 2: C1-O2-C3-C4 -1°; C5-C6-C7-C8 26°; C9-C10-Si11-C12 83° | 0.08
- 3: C1-O2-C3-C4 180°; C5-C6-C7-C8 149°; C9-C10-Si11-C12 -171° | 0.15
- 4: C1-O2-C3-C4 1°; C5-C6-C7-C8 -150°; C9-C10-Si11-C12 176° | 0.17

## C#CCN(CC)[C@@H]1[C@@](F)(CC)C[C@@H](S)N[C@@]1(NC)P(C)C

- 1: C2-C3-N4-C5 57°; C3-N4-C5-C6 165°; C3-N4-C7-C8 64°; C7-C8-C10-C11 177°; C12-C13-S14-H39 64°; N4 on C7 equatorial; F9 on C8 axial; C10 on C8 equatorial; S14 on C13 equatorial; N17 on C16 axial; P19 on C16 equatorial | 0.00
- 2: C2-C3-N4-C5 -76°; C3-N4-C5-C6 175°; C3-N4-C7-C8 50°; C7-C8-C10-C11 176°; C12-C13-S14-H39 65°; N4 on C7 equatorial; F9 on C8 axial; C10 on C8 equatorial; S14 on C13 equatorial; N17 on C16 axial; P19 on C16 equatorial | 0.68
- 3: C2-C3-N4-C5 -73°; C3-N4-C5-C6 161°; C3-N4-C7-C8 47°; C7-C8-C10-C11 65°; C12-C13-S14-H39 64°; N4 on C7 equatorial; F9 on C8 axial; C10 on C8 equatorial; S14 on C13 equatorial; N17 on C16 axial; P19 on C16 equatorial | 1.13
- 4: C2-C3-N4-C5 -91°; C3-N4-C5-C6 68°; C3-N4-C7-C8 51°; C7-C8-C10-C11 178°; C12-C13-S14-H39 -87°; N4 on C7 equatorial; F9 on C8 axial; C10 on C8 equatorial; S14 on C13 equatorial; N17 on C16 axial; P19 on C16 equatorial | 2.09
- 5: C2-C3-N4-C5 -91°; C3-N4-C5-C6 57°; C3-N4-C7-C8 49°; C7-C8-C10-C11 176°; C12-C13-S14-H39 -87°; N4 on C7 equatorial; F9 on C8 axial; C10 on C8 equatorial; S14 on C13 equatorial; N17 on C16 axial; P19 on C16 equatorial | 4.98